Reaction energies (computed, gas phase, 298.15 K, from a machine-learned potential, ±3 kJ/mol):

reaction	heat of reaction (kJ/mol)	ΔG (kJ/mol)	log10 K
CN(C)c1cccc2cc([N+](=O)[O-])c(CN)cc12 + water, O = CN(C)c1cccc2ccc(CN)cc12 + nitric acid, O[N+](=O)[O-]	122	113	-19.8
CN(C)c1cccc2c([N+](=O)[O-])cc(CN)cc12 + water, O = CN(C)c1cccc2ccc(CN)cc12 + nitric acid, O[N+](=O)[O-]	115	109	-19.0
CN(C)c1ccc(Cl)c2ccc(CN)cc12 + hydrogen chloride, Cl = CN(C)c1cccc2ccc(CN)cc12 + chlorine, ClCl	123	121	-21.1
CN(CCl)c1cccc2ccc(CN)cc12 + hydrogen chloride, Cl = CN(C)c1cccc2ccc(CN)cc12 + chlorine, ClCl	140	138	-24.2
methylamine, CN + Cc1ccc2cccc(N(C)C)c2c1 = CN(C)c1cccc2ccc(CN)cc12 + methane, C	-17	-8	1.4
CN(C)c1c(Cl)ccc2ccc(CN)cc12 + hydrogen chloride, Cl = CN(C)c1cccc2ccc(CN)cc12 + chlorine, ClCl	110	111	-19.4
CN(C)c1cccc2ccc(C(N)Cl)cc12 + hydrogen chloride, Cl = CN(C)c1cccc2ccc(CN)cc12 + chlorine, ClCl	144	140	-24.5
CC(C)(C)c1cc(Cl)cc([N+](=O)[O-])n1 + hydrogen chloride, Cl = CC(C)(C)c1cccc([N+](=O)[O-])n1 + chlorine, ClCl	119	116	-20.4
CC(C)(C)c1ccc([N+](=O)[O-])c([N+](=O)[O-])n1 + water, O = CC(C)(C)c1cccc([N+](=O)[O-])n1 + nitric acid, O[N+](=O)[O-]	79	73	-12.8
CC(C)(C)c1cccc(N)n1 + 2 water, O = CC(C)(C)c1cccc([N+](=O)[O-])n1 + 3 hydrogen, [H][H]	487	473	-82.9
CC(C)(C)c1ccc(Cl)c([N+](=O)[O-])n1 + hydrogen chloride, Cl = CC(C)(C)c1cccc([N+](=O)[O-])n1 + chlorine, ClCl	96	96	-16.7
CC(C)(CCl)c1cccc([N+](=O)[O-])n1 + hydrogen chloride, Cl = CC(C)(C)c1cccc([N+](=O)[O-])n1 + chlorine, ClCl	122	119	-20.8
CC(C)(C)c1cc([N+](=O)[O-])cc([N+](=O)[O-])n1 + water, O = CC(C)(C)c1cccc([N+](=O)[O-])n1 + nitric acid, O[N+](=O)[O-]	109	103	-18.0
ethane, CC + CC(C)c1cccc([N+](=O)[O-])n1 = CC(C)(C)c1cccc([N+](=O)[O-])n1 + methane, C	-18	-11	2.0
O=C(O)Cc1ccncc1 + hydrogen chloride, Cl = O=C(Cl)Cc1ccncc1 + water, O	40	37	-6.5
CCc1ccncc1 + O=CCl = O=C(Cl)Cc1ccncc1 + methane, C	-36	-27	4.7
acetyl chloride, CC(=O)Cl + Cc1ccncc1 = O=C(Cl)Cc1ccncc1 + methane, C	0	12	-2.2
O=C(Cl)Cc1ccncc1Cl + hydrogen chloride, Cl = O=C(Cl)Cc1ccncc1 + chlorine, ClCl	122	119	-20.9
O=C(Cl)Cc1ccnc(Cl)c1 + hydrogen chloride, Cl = O=C(Cl)Cc1ccncc1 + chlorine, ClCl	127	124	-21.8
O=C(Cl)C(Cl)c1ccncc1 + hydrogen chloride, Cl = O=C(Cl)Cc1ccncc1 + chlorine, ClCl	99	95	-16.7
O=C(Cl)Cc1ccnc([N+](=O)[O-])c1 + water, O = O=C(Cl)Cc1ccncc1 + nitric acid, O[N+](=O)[O-]	117	111	-19.4
O=C(Cl)Cc1ccncc1[N+](=O)[O-] + water, O = O=C(Cl)Cc1ccncc1 + nitric acid, O[N+](=O)[O-]	112	104	-18.1
CN=Cc1ccc(S)cn1 + water, O = O=Cc1ccc(S)cn1 + methylamine, CN	26	21	-3.7
ON=Cc1ccc(S)cn1 + water, O = O=Cc1ccc(S)cn1 + hydroxylamine, NO	55	50	-8.8
COC(O)c1ccc(S)cn1 = O=Cc1ccc(S)cn1 + methanol, CO	44	-9	1.5
OCc1ccc(S)cn1 = O=Cc1ccc(S)cn1 + hydrogen, [H][H]	70	36	-6.2
OC(O)c1ccc(S)cn1 = O=Cc1ccc(S)cn1 + water, O	21	-24	4.2
O=Cc1cc(Cl)c(S)cn1 + hydrogen chloride, Cl = O=Cc1ccc(S)cn1 + chlorine, ClCl	120	117	-20.6
O=C(O)c1ccc(S)cn1 + water, O = O=Cc1ccc(S)cn1 + hydrogen peroxide, OO	367	360	-63.0
C#Cn1c(C(C)(C)C(CO)SC)nc([N+](=O)[O-])c1[N+](=O)[O-] + water, O = C#Cn1c([N+](=O)[O-])cnc1C(C)(C)C(CO)SC + nitric acid, O[N+](=O)[O-]	79	73	-12.7
C#Cn1c([N+](=O)[O-])cnc1C(C)(C)C(SC)C(O)Cl + hydrogen chloride, Cl = C#Cn1c([N+](=O)[O-])cnc1C(C)(C)C(CO)SC + chlorine, ClCl	140	139	-24.3
C#Cn1c([N+](=O)[O-])cnc1C(C)(C)C(=C)SC + water, O = C#Cn1c([N+](=O)[O-])cnc1C(C)(C)C(CO)SC	-22	27	-4.8
C#Cn1c([N+](=O)[O-])cnc1C(C)(C)C(CO)S(C)=O + water, O = C#Cn1c([N+](=O)[O-])cnc1C(C)(C)C(CO)SC + hydrogen peroxide, OO	227	219	-38.4
C#Cn1c([N+](=O)[O-])cnc1C(C)(CCl)C(CO)SC + hydrogen chloride, Cl = C#Cn1c([N+](=O)[O-])cnc1C(C)(C)C(CO)SC + chlorine, ClCl	114	114	-20.0
C#Cn1c(N)cnc1C(C)(C)C(CO)SC + 2 water, O = C#Cn1c([N+](=O)[O-])cnc1C(C)(C)C(CO)SC + 3 hydrogen, [H][H]	482	473	-82.8
C#Cn1c([N+](=O)[O-])cnc1C(C)(C)CSC + ethanol, CCO = C#Cn1c([N+](=O)[O-])cnc1C(C)(C)C(CO)SC + methane, C	-13	1	-0.1
C#Cn1c([N+](=O)[O-])cnc1C(C)(C)C(C=O)SC + hydrogen, [H][H] = C#Cn1c([N+](=O)[O-])cnc1C(C)(C)C(CO)SC	-78	-37	6.6
ClC12CCCOC1CSN2 + hydrogen chloride, Cl = C1COC2CSNC2C1 + chlorine, ClCl	133	130	-22.7
ClC1CCOC2CSNC12 + hydrogen chloride, Cl = C1COC2CSNC2C1 + chlorine, ClCl	110	109	-19.1
OB(O)C1=CC(C2CO2)CCC1 = C=C(C=CC1CO1)B(O)O + ethylene, C=C	173	115	-20.2
C=C(C=CC(O)CO)B(O)O = C=C(C=CC1CO1)B(O)O + water, O	88	43	-7.6
C=C(CC(Cl)C1CO1)B(O)O = C=C(C=CC1CO1)B(O)O + hydrogen chloride, Cl	48	3	-0.5
C=C(CCC1CO1)B(O)O = C=C(C=CC1CO1)B(O)O + hydrogen, [H][H]	113	73	-12.8
C=CC(=C)B(O)O + methyloxirane, CC1CO1 = C=C(C=CC1CO1)B(O)O + methane, C	-21	-13	2.3
CC(C=CC1CO1)B(O)O = C=C(C=CC1CO1)B(O)O + hydrogen, [H][H]	109	73	-12.8
CC(Br)(C=CC1CO1)B(O)O = C=C(C=CC1CO1)B(O)O + hydrogen bromide, Br	62	17	-3.0
OCC(C=CC1CO1)B(O)O = C=C(C=CC1CO1)B(O)O + water, O	25	-23	4.0
NC(=O)C1CC(Cl)(NO)OCO1 + hydrogen chloride, Cl = NC(=O)C1CC(NO)OCO1 + chlorine, ClCl	136	128	-22.4
CC1CC(NO)OCO1 + formamide, NC=O = NC(=O)C1CC(NO)OCO1 + methane, C	-28	-20	3.4
ammonia, N + O=C(O)C1CC(NO)OCO1 = NC(=O)C1CC(NO)OCO1 + water, O	-17	-18	3.1
NC(=O)C1OCOC(NO)C1Cl + hydrogen chloride, Cl = NC(=O)C1CC(NO)OCO1 + chlorine, ClCl	109	106	-18.6
Sc1ccccc1C1(Cl)CC1 + hydrogen chloride, Cl = Sc1ccccc1C1CC1 + chlorine, ClCl	121	117	-20.5
CC(C)c1ccccc1S = Sc1ccccc1C1CC1 + hydrogen, [H][H]	147	114	-20.0
Sc1ccccc1C1CC1Cl + hydrogen chloride, Cl = Sc1ccccc1C1CC1 + chlorine, ClCl	120	118	-20.6
CCCc1ccccc1S = Sc1ccccc1C1CC1 + hydrogen, [H][H]	150	119	-20.8
Sc1c(Cl)cccc1C1CC1 + hydrogen chloride, Cl = Sc1ccccc1C1CC1 + chlorine, ClCl	123	120	-21.0
Sc1ccc(Cl)cc1C1CC1 + hydrogen chloride, Cl = Sc1ccccc1C1CC1 + chlorine, ClCl	122	120	-21.1
O=[N+]([O-])c1ccc(S)c(C2CC2)c1 + water, O = Sc1ccccc1C1CC1 + nitric acid, O[N+](=O)[O-]	130	124	-21.7
O=[N+]([O-])c1cccc(S)c1C1CC1 + water, O = Sc1ccccc1C1CC1 + nitric acid, O[N+](=O)[O-]	112	105	-18.5
CC(C)(C)c1ccccc1N + 2 water, O = CC(C)(C)c1ccccc1[N+](=O)[O-] + 3 hydrogen, [H][H]	468	454	-79.5
isobutane, CC(C)C + Cc1ccccc1[N+](=O)[O-] = CC(C)(C)c1ccccc1[N+](=O)[O-] + methane, C	8	17	-3.1
CC(C)(C)c1c([N+](=O)[O-])cccc1[N+](=O)[O-] + water, O = CC(C)(C)c1ccccc1[N+](=O)[O-] + nitric acid, O[N+](=O)[O-]	84	76	-13.3
CC(C)(CCl)c1ccccc1[N+](=O)[O-] + hydrogen chloride, Cl = CC(C)(C)c1ccccc1[N+](=O)[O-] + chlorine, ClCl	120	117	-20.5
CC(C)(C)c1cc(Cl)ccc1[N+](=O)[O-] + hydrogen chloride, Cl = CC(C)(C)c1ccccc1[N+](=O)[O-] + chlorine, ClCl	121	119	-20.8
CC(C)(C)c1ccc(Cl)cc1[N+](=O)[O-] + hydrogen chloride, Cl = CC(C)(C)c1ccccc1[N+](=O)[O-] + chlorine, ClCl	118	116	-20.3
CC(C)(C)c1cccc([N+](=O)[O-])c1[N+](=O)[O-] + water, O = CC(C)(C)c1ccccc1[N+](=O)[O-] + nitric acid, O[N+](=O)[O-]	94	86	-15.0
acetaldehyde, CC=O + CCCC(=NC)S(C)(=O)=O = CN=C(CCC(C)=O)S(C)(=O)=O + methane, C	-49	-37	6.5
CC(=O)CCC(=NCCl)S(C)(=O)=O + hydrogen chloride, Cl = CN=C(CCC(C)=O)S(C)(=O)=O + chlorine, ClCl	117	113	-19.8
CN=C(CCC(C)O)S(C)(=O)=O = CN=C(CCC(C)=O)S(C)(=O)=O + hydrogen, [H][H]	58	18	-3.2
CN=C(CCC(=O)CCl)S(C)(=O)=O + hydrogen chloride, Cl = CN=C(CCC(C)=O)S(C)(=O)=O + chlorine, ClCl	105	102	-17.9
CN=C(CCC(C)(O)OC)S(C)(=O)=O = CN=C(CCC(C)=O)S(C)(=O)=O + methanol, CO	25	-32	5.5
CN=C(CCC(C)(O)O)S(C)(=O)=O = CN=C(CCC(C)=O)S(C)(=O)=O + water, O	20	-33	5.7
CN=C(C)CCC(=NC)S(C)(=O)=O + water, O = CN=C(CCC(C)=O)S(C)(=O)=O + methylamine, CN	-6	-8	1.3
CN=C(CCC(C)(O)C#N)S(C)(=O)=O = CN=C(CCC(C)=O)S(C)(=O)=O + hydrogen cyanide, C#N	35	-13	2.3
CC(C)C1(S)CCCC1(Cl)S(C)(=O)=O + hydrogen chloride, Cl = CC(C)C1(S)CCCC1S(C)(=O)=O + chlorine, ClCl	100	94	-16.6
CC(CCl)C1(S)CCCC1S(C)(=O)=O + hydrogen chloride, Cl = CC(C)C1(S)CCCC1S(C)(=O)=O + chlorine, ClCl	114	111	-19.4
CC1(S)CCCC1S(C)(=O)=O + propane, CCC = CC(C)C1(S)CCCC1S(C)(=O)=O + methane, C	-7	3	-0.5
ethane, CC + CCC1(S)CCCC1S(C)(=O)=O = CC(C)C1(S)CCCC1S(C)(=O)=O + methane, C	-14	-7	1.3